# Computed heats of reaction (isolated molecules, 298.15 K, machine-learned potential, ±2 kJ/mol)

reaction	ΔH (kJ/mol)
C=CC(O)[N+](=O)[O-] + [H][H] -> CCC(O)[N+](=O)[O-]	-136.3
C=CC(O)[SiH3] + C -> C=C + CC(O)[SiH3]	25.4
C=CC(O)c1ccc(C)cc1 + Cl -> Cc1ccc(C(O)CCCl)cc1	-71.6